# Computed conformers (isolated molecules, atoms numbered as in the SMILES, hydrogens last, from a machine-learned potential, ±0.4 kJ/mol)

## CC(C)c1ccc([N+](=O)[O-])nn1

conformer: shape | ΔE (kJ/mol)
1: C1-C2-C4-C5 -118°; C6-C7-N8-O9 -1° | 0.00
2: C1-C2-C4-C5 62°; C6-C7-N8-O9 -1° | 0.58

## CCc1ccc(-c2ccccc2)nn1

1: C1-C2-C3-C4 100°; C5-C6-C7-C8 153° | 0.00
2: C1-C2-C3-C4 32°; C5-C6-C7-C8 22° | 3.49

## CCc1ccc(C(=O)O)nn1

1: C1-C2-C3-C4 85°; C5-C6-C7-O8 0°; C6-C7-O9-H19 0°; hydrogen bond O9-H···N10 1.99 Å | 0.00
2: C1-C2-C3-C4 86°; C5-C6-C7-O8 0°; C6-C7-O9-H19 180° | 16.69
3: C1-C2-C3-C4 87°; C5-C6-C7-O8 180°; C6-C7-O9-H19 -180° | 23.98

## CCc1ccc(C(C)(C)C)nn1

1: C1-C2-C3-C4 87°; C5-C6-C7-C8 0° | 0.00
2: C1-C2-C3-C4 90°; C5-C6-C7-C8 -177° | 1.79